Bonds broken and formed (computed, isolated molecules, 298.15 K, bond dissociation enthalpies in kJ/mol, machine-learned potential, ±2 kJ/mol)

CCCC(C)Cl + N (ammonia) → CC(N)CC(C)Cl + [H][H] (hydrogen)
Broken: C-H in CCCC(C)Cl 414, N-H in N (ammonia) 449
Formed: C-N in CC(N)CC(C)Cl 363, H-H in [H][H] (hydrogen) 435
ΔH = 863 - 798 = 65 kJ/mol

NCCNC(=O)C(N)O + F (hydrogen fluoride) → NCF + CNC(=O)C(N)O
Broken: C-C in NCCNC(=O)C(N)O 323, F-H in F (hydrogen fluoride) 570
Formed: C-F in NCF 475, C-H in CNC(=O)C(N)O 392
ΔH = 893 - 867 = 26 kJ/mol